## Calculated bond strengths of OCc1nc(S)co1 (isolated molecules, 298.15 K, from a machine-learned potential, ±1.9 kJ/mol)

bond  radicals formed                           bond dissociation enthalpy (kJ/mol)
C-H   OCc1nc(S)[c]o1 + hydrogen atom, [H]       513.0
C-C   [CH2]O + Sc1co[c]n1                       453.2
O-H   [O]Cc1nc(S)co1 + hydrogen atom, [H]       450.9
C-S   OCc1n[c]co1 + sulfanyl radical, [SH]      391.4
C-H   O[CH]c1nc(S)co1 + hydrogen atom, [H]      340.8
C-O   hydroxyl radical, [OH] + [CH2]c1nc(S)co1  336.8
S-H   OCc1nc([S])co1 + hydrogen atom, [H]       329.8